Computed acidities of CC(=O)c1ncon1 (isolated molecules, 298.15 K, from a machine-learned potential, ±0.5 kcal/mol)

ion formed: atom | deprotonation enthalpy (kcal/mol)
[CH2-]C(=O)c1ncon1: C | 355.7